Isomers, computed (isolated molecules, 298.15 K, machine-learned potential, ±0.3 kcal/mol)

**C6H9NS**

isomer: enthalpy above the lowest of these (kcal/mol)
C#C[C@H]1CCS[C@H]1N: 0.0
C#C[C@H]1CCS[C@@H]1N: 0.3

**C2H5ClN2S2**

S=C(NS)NCCl: 0.0
CSNC(=S)NCl: 24.6

**C13H21NO2**

CCO[C@H]1NC[C@H]2C[C@H]2[C@H]1C(=O)CC1CC1: 1.2
CCO[C@H]1NC[C@H]2C[C@H]2[C@@H]1C(=O)CC1CC1: 0.0
CCO[C@H]1NC[C@H]2C[C@@H]2[C@@H]1C(=O)CC1CC1: 31.3